**Conformers of CC(=O)OC[C@H](C(=O)NCN)C1CC1 (computed, gas phase, atoms numbered as in the SMILES, hydrogens last, ±0.1 kcal/mol)**

conformer: shape | ΔE (kcal/mol)
1: C1-C2-O4-C5 178°; C2-O4-C5-C6 -98°; O4-C5-C6-C7 -170°; C5-C6-C7-O8 45°; C6-C7-N9-C10 -179° | 0.00
2: C1-C2-O4-C5 178°; C2-O4-C5-C6 76°; O4-C5-C6-C7 -145°; C5-C6-C7-O8 -100°; C6-C7-N9-C10 -168°; hydrogen bond N9-H···O3 2.19 Å | 1.11
3: C1-C2-O4-C5 180°; C2-O4-C5-C6 78°; O4-C5-C6-C7 -141°; C5-C6-C7-O8 -120°; C6-C7-N9-C10 178°; hydrogen bond N9-H···O3 2.11 Å | 1.56
4: C1-C2-O4-C5 -177°; C2-O4-C5-C6 179°; O4-C5-C6-C7 -64°; C5-C6-C7-O8 -52°; C6-C7-N9-C10 179° | 3.30